## Calculated conformers (isolated molecules, atoms numbered as in the SMILES, hydrogens last, from a machine-learned potential, ±0.4 kJ/mol)

### O=C1O[C@@H](O)C[C@@H]1CO

| conformer | shape | ΔE (kJ/mol) |
| --- | --- | --- |
| 1 | O3-C4-O5-H11 -60°; C6-C7-C8-O9 179°; C7-C8-O9-H17 54°; hydrogen bond O9-H···O1 2.11 Å | 0.00 |
| 2 | O3-C4-O5-H11 -60°; C6-C7-C8-O9 -60°; C7-C8-O9-H17 -76° | 0.22 |
| 3 | O3-C4-O5-H11 -59°; C6-C7-C8-O9 -50°; C7-C8-O9-H17 -148° | 6.50 |
| 4 | O3-C4-O5-H11 68°; C6-C7-C8-O9 179°; C7-C8-O9-H17 55°; hydrogen bond O9-H···O1 2.11 Å | 10.31 |
| 5 | O3-C4-O5-H11 -59°; C6-C7-C8-O9 61°; C7-C8-O9-H17 74° | 10.70 |

### O=C1O[C@@H](O)C[C@@H]1F

| conformer | shape | ΔE (kJ/mol) |
| --- | --- | --- |
| 1 | O3-C4-O5-H10 -61° | 0.00 |
| 2 | O3-C4-O5-H10 -70° | 5.05 |
| 3 | O3-C4-O5-H10 64° | 10.71 |
| 4 | O3-C4-O5-H10 66° | 14.05 |

### O=C1O[C@@H](O)C[C@H]1F

| conformer | shape | ΔE (kJ/mol) |
| --- | --- | --- |
| 1 | O3-C4-O5-H10 71° | 0.00 |
| 2 | O3-C4-O5-H10 -60° | 1.69 |
| 3 | O3-C4-O5-H10 -68° | 2.28 |
| 4 | O3-C4-O5-H10 65° | 5.59 |

### O=C1O[C@@H](O)C[C@@H]1[N+](=O)[O-]

| conformer | shape | ΔE (kJ/mol) |
| --- | --- | --- |
| 1 | O3-C4-O5-H12 -62°; C6-C7-N8-O9 -45° | 0.00 |
| 2 | O3-C4-O5-H12 -73°; C6-C7-N8-O9 136° | 3.62 |
| 3 | O3-C4-O5-H12 63°; C6-C7-N8-O9 137° | 10.84 |
| 4 | O3-C4-O5-H12 66°; C6-C7-N8-O9 -45° | 14.62 |

### O=C1O[C@@H](S)C[C@H]1Br

| conformer | shape | ΔE (kJ/mol) |
| --- | --- | --- |
| 1 | O3-C4-S5-H10 75° | 0.00 |
| 2 | O3-C4-S5-H10 -70° | 1.12 |
| 3 | O3-C4-S5-H10 -74° | 2.02 |
| 4 | O3-C4-S5-H10 72° | 2.97 |
| 5 | O3-C4-S5-H10 -174° | 12.33 |

### O=C1O[C@@H](S)C[C@@H]1C1CC1

| conformer | shape | ΔE (kJ/mol) |
| --- | --- | --- |
| 1 | O3-C4-S5-H12 -57°; C6-C7-C8-C9 157° | 0.00 |
| 2 | O3-C4-S5-H12 -58°; C6-C7-C8-C9 -85° | 1.22 |
| 3 | O3-C4-S5-H12 72°; C6-C7-C8-C9 -159° | 3.86 |
| 4 | O3-C4-S5-H12 -72°; C6-C7-C8-C9 94° | 4.39 |
| 5 | O3-C4-S5-H12 176°; C6-C7-C8-C9 87° | 8.08 |